## Calculated electron affinities of radicals (gas phase, 298.15 K, machine-learned potential, ±0.02 eV)

radical: anion, electron affinity (eV)
- COc1cc([O])cc2c(C#N)nccc12: COc1cc([O-])cc2c(C#N)nccc12, 3.030
- CC(C)C[N]S(=O)(=O)CC1CC1: CC(C)C[N-]S(=O)(=O)CC1CC1, 2.938
- CC(C)CNS(=O)(=O)[CH]C1CC1: CC(C)CNS(=O)(=O)[CH-]C1CC1, 1.909